Reaction thermochemistry, computed (gas phase, 298.15 K, machine-learned potential, ±0.03 eV):

reaction: type | ΔH (eV) | Gibbs energy of reaction (eV) | log10 K
- CS(=O)(=O)CC(N=O)S(C)(=O)=O + C → CCS(C)(=O)=O + CS(=O)(=O)CN=O: exchange of groups with methane | 0.183 | 0.041 | -0.7
- CS(=O)(=O)CC(N=O)S(C)(=O)=O + ClCl → CS(=O)(=O)C(CS(=O)(=O)CCl)N=O + Cl: chlorination of a saturated carbon | -0.897 | -0.870 | 14.7